Calculated positions (Å), displacements from the relaxed shape (Å), forces (eV/Å, ±0.009) and work on the way back, half of force times distance (eV), distorted molecules. Atoms in the order of the SMILES, hydrogens last

## C=CC/N=C/C=C\c1ccc(Cl)cc1

{"atoms": ["C", "C", "C", "N", "C", "C", "C", "C", "C", "C", "C", "Cl", "C", "C", "H", "H", "H", "H", "H", "H", "H", "H", "H", "H", "H", "H"],
 "positions": [[0.806, -0.168, -4.228], [1.506, 0.704, -3.682], [2.156, 0.296, -2.329], [2.007, 1.265, -1.382], [1.231, 0.833, -0.33], [0.959, 1.676, 0.814], [-0.011, 1.601, 1.814], [-0.838, 0.294, 1.899], [-1.438, -0.342, 0.958], [-2.439, -1.413, 1.082], [-2.425, -1.955, 2.324], [-3.287, -3.322, 2.582], [-1.669, -1.445, 3.47], [-0.856, -0.358, 3.127], [0.284, 0.415, -5.396], [0.45, -0.997, -4.058], [1.849, 1.727, -4.034], [3.35, 0.312, -2.479], [1.962, -0.633, -1.962], [0.913, -0.103, -0.151], [1.503, 2.878, 0.657], [-0.111, 2.212, 2.47], [-1.441, 0.244, -0.108], [-2.802, -1.752, 0.265], [-1.797, -1.707, 4.428], [-0.407, 0.115, 4.076]],
 "displacements": [[0.023, -0.09, 0.119], [-0.093, 0.002, -0.041], [-0.074, 0.01, 0.019], [0.066, -0.005, -0.067], [-0.012, -0.033, -0.004], [0.034, -0.095, 0.043], [-0.103, 0.1, 0.023], [-0.086, -0.015, -0.055], [0.015, -0.079, 0.069], [-0.189, -0.028, 0.005], [-0.071, -0.015, -0.021], [0.059, 0.015, -0.003], [0.019, -0.066, 0.043], [0.045, -0.103, -0.099], [-0.072, 0.161, -0.115], [-0.078, 0.077, -0.05], [0.012, 0.026, -0.047], [0.034, 0.054, -0.01], [0.073, 0.087, 0.11], [0.016, 0.066, 0.106], [0.046, 0.165, -0.098], [-0.14, -0.016, -0.123], [-0.04, 0.055, -0.017], [-0.005, 0.067, 0.012], [-0.006, 0.111, 0.019], [-0.022, -0.074, 0.01]],
 "forces": [[-2.186, 7.883, -9.618], [4.905, 3.276, 4.564], [4.509, 1.645, -3.542], [-3.935, 0.698, 5.747], [3.362, 4.74, -1.716], [0.006, 5.717, 0.363], [2.226, -10.005, -10.192], [3.695, 2.737, 4.06], [-4.722, -0.108, -7.938], [6.208, 4.365, 5.125], [1.058, 0.857, 1.924], [-1.948, -2.672, 0.624], [0.418, 2.34, -6.656], [-0.546, 0.247, 4.854], [1.344, -2.302, 3.219], [-3.08, -8.273, 2.231], [-0.903, -1.56, 0.27], [-2.209, -0.292, -0.249], [-1.121, -2.953, 0.375], [-0.982, -3.747, -0.458], [-1.443, -3.814, 0.719], [-1.122, 7.358, 7.643], [-0.007, -1.701, 2.343], [-2.883, -2.498, -4.903], [-0.405, -1.463, 3.021], [-0.232, -0.475, -1.808]],
 "work": [[0.952], [0.318], [0.192], [0.324], [0.095], [0.264], [0.732], [0.291], [0.305], [0.635], [0.064], [0.078], [0.216], [0.265], [0.419], [0.254], [0.032], [0.044], [0.149], [0.156], [0.383], [0.45], [0.067], [0.106], [0.051], [-0.011]]}

Sum of the work: 6.833 eV. Energy above the relaxed shape: 7.127 eV

## COCC(S)=C=O

{"atoms": ["C", "O", "C", "C", "S", "C", "O", "H", "H", "H", "H", "H", "H"],
 "positions": [[0.043, -1.531, 0.824], [-1.099, -0.797, 0.349], [-0.828, -0.068, -0.766], [0.044, 1.129, -0.492], [-0.372, 2.493, 0.539], [1.329, 1.253, -0.883], [2.39, 1.281, -1.443], [-0.239, -2.161, 1.616], [0.851, -0.883, 1.103], [0.371, -2.314, -0.009], [-1.836, 0.275, -1.009], [-0.45, -0.67, -1.536], [-0.254, 1.843, 1.679]],
 "displacements": [[0.009, 0.022, 0.023], [-0.004, 0.021, -0.028], [0.004, -0.041, -0.006], [-0.039, -0.001, -0.022], [0.023, 0.017, -0.02], [0.02, 0.056, 0.074], [0.016, 0.015, -0.034], [0.035, -0.027, -0.048], [-0.008, 0.011, 0.018], [-0.008, -0.087, -0.02], [-0.037, -0.08, 0.073], [-0.043, -0.029, 0.027], [-0.014, -0.026, -0.066]],
 "forces": [[-0.239, -1.324, -3.073], [0.796, -1.804, 2.325], [-1.13, 1.972, 0.353], [1.952, 0.595, -0.368], [-0.388, 0.145, -0.348], [1.151, -0.983, -2.213], [-2.701, 0.225, 1.981], [-0.631, -0.354, 1.233], [0.476, 0.299, 0.022], [-0.299, 1.8, 1.364], [0.235, 0.38, -0.626], [0.779, -0.802, -1.329], [-0.001, -0.148, 0.68]],
 "work": [[0.051], [0.053], [0.044], [0.034], [0.0], [0.098], [0.054], [0.036], [0.0], [0.091], [0.042], [0.023], [0.021]]}

Sum of the work: 0.546 eV. Energy above the relaxed shape: 0.547 eV